# Conformers (computed, gas phase, atoms numbered as in the SMILES, hydrogens last, ±0.004 eV)

## C=CCC(=C=O)OC

{"conformer": "1", "shape": "C1-C2-C3-C4 115°; C2-C3-C4-C5 117°; C3-C4-O7-C8 98°", "delta_e_ev": 0.000}
{"conformer": "2", "shape": "C1-C2-C3-C4 118°; C2-C3-C4-C5 114°; C3-C4-O7-C8 178°", "delta_e_ev": 0.020}
{"conformer": "3", "shape": "C1-C2-C3-C4 128°; C2-C3-C4-C5 -111°; C3-C4-O7-C8 85°", "delta_e_ev": 0.022}
{"conformer": "4", "shape": "C1-C2-C3-C4 126°; C2-C3-C4-C5 -112°; C3-C4-O7-C8 -175°", "delta_e_ev": 0.023}
{"conformer": "5", "shape": "C1-C2-C3-C4 8°; C2-C3-C4-C5 -108°; C3-C4-O7-C8 -175°", "delta_e_ev": 0.031}

16
C=CCC(=C=O)OC conformer 1, 0.000 eV
C 0.670 -1.891 1.360
C 0.277 -1.486 0.154
C -1.036 -0.812 -0.115
C -0.885 0.606 -0.582
C -1.291 1.003 -1.777
O -1.640 1.347 -2.836
O -0.416 1.567 0.296
C 0.977 1.839 0.155
H 1.626 -2.371 1.510
H 0.040 -1.749 2.228
H 0.928 -1.629 -0.703
H -1.642 -0.815 0.794
H -1.589 -1.369 -0.876
H 1.226 2.564 0.924
H 1.566 0.933 0.297
H 1.188 2.262 -0.828

16
C=CCC(=C=O)OC conformer 2, 0.020 eV
C -0.300 -2.087 1.849
C -0.924 -1.256 1.018
C -0.738 0.234 1.031
C -0.168 0.746 -0.256
C -0.867 1.535 -1.052
O -1.522 2.237 -1.727
O 1.114 0.329 -0.535
C 1.609 0.797 -1.774
H 0.397 -1.718 2.590
H -0.465 -3.154 1.806
H -1.606 -1.646 0.271
H -1.696 0.729 1.205
H -0.070 0.518 1.847
H 2.619 0.416 -1.873
H 1.626 1.890 -1.798
H 0.995 0.429 -2.601

16
C=CCC(=C=O)OC conformer 3, 0.022 eV
C 0.657 -1.292 2.517
C 0.779 -0.737 1.313
C -0.300 -0.757 0.269
C -0.598 0.618 -0.255
C -1.735 1.243 -0.006
O -2.741 1.786 0.226
O 0.389 1.314 -0.933
C 0.442 0.979 -2.316
H -0.251 -1.803 2.811
H 1.459 -1.249 3.238
H 1.694 -0.224 1.042
H 0.010 -1.387 -0.571
H -1.209 -1.201 0.677
H 1.298 1.504 -2.729
H -0.469 1.299 -2.824
H 0.574 -0.095 -2.457

16
C=CCC(=C=O)OC conformer 4, 0.023 eV
C 1.394 0.326 2.549
C 0.960 -0.348 1.486
C -0.479 -0.398 1.061
C -0.661 0.019 -0.367
C -1.284 1.138 -0.689
O -1.849 2.138 -0.931
O -0.104 -0.837 -1.293
C -0.197 -0.375 -2.626
H 2.439 0.336 2.820
H 0.711 0.885 3.176
H 1.659 -0.898 0.869
H -1.082 0.237 1.709
H -0.860 -1.419 1.153
H 0.277 -1.124 -3.251
H -1.243 -0.260 -2.924
H 0.319 0.581 -2.741

## COC[C@H](N)C(=O)NCOC(C)=O

{"conformer": "1", "shape": "C1-O2-C3-C4 178°; O2-C3-C4-N5 -61°; C3-C4-N5-H20 42°; C3-C4-C6-O7 -74°; C4-C6-N8-C9 179°", "delta_e_ev": 0.000}
{"conformer": "2", "shape": "C1-O2-C3-C4 80°; O2-C3-C4-N5 45°; C3-C4-N5-H20 90°; C3-C4-C6-O7 -45°; C4-C6-N8-C9 174°; hydrogen bond N5-H···O2 2.30 Å", "delta_e_ev": 0.037}
{"conformer": "3", "shape": "C1-O2-C3-C4 179°; O2-C3-C4-N5 -61°; C3-C4-N5-H20 157°; C3-C4-C6-O7 -75°; C4-C6-N8-C9 178°; hydrogen bond N8-H···N5 2.16 Å", "delta_e_ev": 0.088}
{"conformer": "4", "shape": "C1-O2-C3-C4 -77°; O2-C3-C4-N5 -57°; C3-C4-N5-H20 38°; C3-C4-C6-O7 -77°; C4-C6-N8-C9 179°; hydrogen bond N8-H···N5 2.16 Å", "delta_e_ev": 0.116}
{"conformer": "5", "shape": "C1-O2-C3-C4 88°; O2-C3-C4-N5 -166°; C3-C4-N5-H20 7°; C3-C4-C6-O7 115°; C4-C6-N8-C9 172°; hydrogen bond N5-H···O7 2.11 Å; hydrogen bond N8-H···O2 2.15 Å", "delta_e_ev": 0.156}